Relaxed molecules, calculated positions (bohr). Atoms in the order of the SMILES, hydrogens last

CS/C=C/C=C/C=C/C(=O)O:

atom x y z
C1 2.882 9.149 3.092
S2 3.491 7.337 0.276
C3 1.777 4.622 0.973
C4 1.621 2.613 -0.580
C5 0.183 0.393 0.046
C6 -0.023 -1.653 -1.468
C7 -1.489 -3.838 -0.782
C8 -1.736 -5.908 -2.235
C9 -3.276 -8.046 -1.361
O10 -4.405 -8.175 0.615
O11 -3.302 -9.942 -3.075
H12 3.600 8.175 4.751
H13 0.874 9.530 3.293
H14 3.885 10.928 2.872
H15 0.800 4.614 2.774
H16 2.604 2.636 -2.379
H17 -0.794 0.384 1.851
H18 0.942 -1.674 -3.276
H19 -2.457 -3.819 1.026
H20 -0.828 -6.073 -4.057
H21 -4.347 -11.251 -2.354

CC[C@@H](Br)C(N)=O:

atom x y z
C1 -2.843 -0.413 -1.592
C2 -0.148 -0.061 -2.519
C3 1.663 0.917 -0.506
Br4 0.811 4.403 0.422
C5 1.789 -0.910 1.720
N6 1.011 -0.121 4.012
O7 2.545 -3.039 1.296
H8 -3.657 1.370 -0.964
H9 -4.024 -1.159 -3.102
H10 -2.914 -1.747 -0.024
H11 -0.089 1.228 -4.124
H12 0.626 -1.869 -3.137
H13 3.566 1.061 -1.259
H14 0.514 1.681 4.320
H15 1.154 -1.340 5.458

CS/C=C/C=C\c1cccs1:

atom x y z
C1 4.479 -7.403 1.451
S2 1.501 -5.820 1.917
C3 2.523 -2.689 1.895
C4 1.022 -0.741 1.253
C5 1.822 1.860 1.495
C6 0.533 3.921 0.723
C7 -1.847 3.946 -0.659
C8 -2.788 2.290 -2.426
C9 -5.188 3.015 -3.379
C10 -6.039 5.220 -2.341
S11 -3.930 6.417 -0.208
H12 4.110 -9.416 1.612
H13 5.245 -6.999 -0.410
H14 5.821 -6.853 2.908
H15 4.442 -2.363 2.545
H16 -0.878 -1.119 0.592
H17 3.614 2.173 2.437
H18 1.327 5.754 1.168
H19 -1.756 0.655 -3.074
H20 -6.224 1.960 -4.783
H21 -7.786 6.193 -2.716

OCC/C=C\C=C/[C@@H]1CO1:

atom x y z
O1 2.720 0.059 5.222
C2 2.550 -2.608 5.297
C3 1.936 -3.727 2.712
C4 -0.640 -2.938 1.847
C5 -1.186 -1.040 0.245
C6 0.661 0.578 -0.988
C7 0.139 2.380 -2.699
C8 -2.376 3.040 -3.683
C9 -2.645 4.035 -6.255
O10 -2.783 5.689 -4.138
H11 1.156 0.691 4.546
H12 1.136 -3.218 6.680
H13 4.389 -3.273 5.934
H14 2.012 -5.785 2.853
H15 3.389 -3.146 1.378
H16 -2.214 -3.962 2.668
H17 -3.162 -0.694 -0.158
H18 2.619 0.326 -0.460
H19 1.674 3.497 -3.466
H20 -4.000 2.097 -2.872
H21 -4.406 3.753 -7.259
H22 -0.969 4.247 -7.408

CC(C)/N=C\C=C/Cc1ccccc1:

atom x y z
C1 -1.967 3.856 -8.309
C2 -2.067 3.337 -5.485
C3 -2.398 5.771 -3.987
N4 0.328 2.181 -4.748
C5 0.388 0.519 -2.995
C6 -1.708 -0.444 -1.467
C7 -1.509 -2.318 0.232
C8 0.807 -3.813 0.895
C9 1.599 -3.335 3.597
C10 2.539 -0.968 4.289
C11 3.261 -0.490 6.767
C12 3.035 -2.368 8.595
C13 2.089 -4.723 7.925
C14 1.376 -5.200 5.439
H15 -3.710 4.751 -8.941
H16 -0.383 5.098 -8.734
H17 -1.709 2.103 -9.359
H18 -3.669 2.086 -5.109
H19 -2.541 5.385 -1.969
H20 -0.776 7.001 -4.294
H21 -4.100 6.763 -4.591
H22 2.252 -0.234 -2.573
H23 -3.536 0.441 -1.688
H24 -3.189 -2.819 1.297
H25 0.388 -5.820 0.667
H26 2.364 -3.378 -0.374
H27 2.700 0.504 2.877
H28 3.997 1.348 7.274
H29 3.596 -1.994 10.522
H30 1.907 -6.192 9.333
H31 0.649 -7.042 4.922

C=CCc1cccc(N(C)C)c1:

atom x y z
C1 0.487 -0.405 6.543
C2 2.529 0.969 6.016
C3 3.025 2.338 3.572
C4 0.966 2.057 1.636
C5 -1.009 3.790 1.521
C6 -2.914 3.449 -0.253
C7 -2.887 1.409 -1.901
C8 -0.928 -0.380 -1.794
N9 -0.922 -2.480 -3.375
C10 1.415 -3.885 -3.589
C11 -2.418 -2.333 -5.663
C12 1.000 0.008 -0.013
H13 -1.024 -0.637 5.186
H14 0.288 -1.325 8.354
H15 3.997 1.154 7.436
H16 4.814 1.661 2.793
H17 3.312 4.340 3.989
H18 -1.049 5.384 2.798
H19 -4.449 4.795 -0.370
H20 -4.398 1.216 -3.256
H21 2.995 -2.721 -4.262
H22 1.940 -4.698 -1.775
H23 1.135 -5.434 -4.908
H24 -4.422 -2.193 -5.219
H25 -1.899 -0.716 -6.852
H26 -2.144 -4.058 -6.742
H27 2.559 -1.303 0.119

C=C/C(=C\P(C)C)C1CC1:

atom x y z
C1 -2.387 5.512 -0.827
C2 -1.516 3.231 -1.488
C3 -0.968 1.189 0.300
C4 -0.015 -1.051 -0.459
P5 0.777 -1.933 -3.680
C6 3.999 -3.105 -3.105
C7 -0.865 -4.995 -3.761
C8 -1.545 1.685 3.013
C9 -0.100 0.431 5.102
C10 0.284 3.198 4.587
H11 -2.731 6.011 1.122
H12 -2.757 6.933 -2.243
H13 -1.175 2.821 -3.463
H14 0.301 -2.490 0.977
H15 4.662 -4.105 -4.779
H16 4.072 -4.384 -1.489
H17 5.262 -1.516 -2.766
H18 -0.305 -6.020 -5.457
H19 -0.422 -6.144 -2.106
H20 -2.898 -4.684 -3.838
H21 -3.521 2.054 3.391
H22 -1.130 -0.101 6.780
H23 1.420 -0.831 4.592
H24 2.029 3.747 3.687
H25 -0.474 4.551 5.912

C#CC/C=C\N[C@@H](O)C=C:

atom x y z
C1 5.635 -6.489 -2.353
C2 3.801 -5.486 -1.449
C3 1.600 -4.255 -0.319
C4 2.322 -2.471 1.775
C5 1.029 -0.386 2.384
N6 -1.224 0.450 1.305
C7 -1.463 3.140 0.925
O8 0.151 4.088 -0.988
C9 -4.138 3.763 0.245
C10 -4.819 4.982 -1.846
H11 7.243 -7.375 -3.161
H12 0.582 -3.249 -1.808
H13 0.315 -5.715 0.380
H14 3.961 -2.952 2.892
H15 1.681 0.792 3.929
H16 -1.779 -0.530 -0.237
H17 -0.988 4.025 2.735
H18 1.843 3.564 -0.588
H19 -5.533 3.122 1.596
H20 -3.426 5.624 -3.188
H21 -6.787 5.357 -2.234